Electron affinities of radicals, calculated (gas phase, 298.15 K, ±1.8 kJ/mol)

radical: anion | electron affinity (kJ/mol)
[CH2]S(=O)C1CS1: [CH2-]S(=O)C1CS1 | 190.7
CS(=O)[C]1CS1: CS(=O)[C-]1CS1 | 196.8
N#C[C]1CS1: N#C[C-]1CS1 | 193.5
[NH]C(=O)C1CS1: [NH-]C(=O)C1CS1 | 294.3
NC(=O)[C]1CS1: NC(=O)[C-]1CS1 | 162.8
[NH]CC1CS1: [NH-]CC1CS1 | 116.7